**Conformers, calculated (isolated molecules, atoms numbered as in the SMILES, hydrogens last, ±0.1 kcal/mol)**

CN[C@H]1C[C@H](CCO)[C@@]2(C)NCC[C@H]12:

conformer: shape | ΔE (kcal/mol)
1: C1-N2-C3-C4 65°; C4-C5-C6-C7 176°; C5-C6-C7-O8 72°; C6-C7-O8-H27 -66°; hydrogen bond O8-H···N11 1.96 Å | 0.00
2: C1-N2-C3-C4 -75°; C4-C5-C6-C7 176°; C5-C6-C7-O8 72°; C6-C7-O8-H27 -66°; hydrogen bond O8-H···N11 1.97 Å | 1.33
3: C1-N2-C3-C4 -74°; C4-C5-C6-C7 161°; C5-C6-C7-O8 60°; C6-C7-O8-H27 -65°; hydrogen bond O8-H···N11 2.02 Å | 2.66
4: C1-N2-C3-C4 64°; C4-C5-C6-C7 174°; C5-C6-C7-O8 74°; C6-C7-O8-H27 180° | 3.19
5: C1-N2-C3-C4 179°; C4-C5-C6-C7 173°; C5-C6-C7-O8 74°; C6-C7-O8-H27 -180° | 3.24

CN[C@H]1C[C@H](CN)C[C@H]1[C@H](O)n1nc(CCO)nc1C:

1: C1-N2-C3-C4 138°; C4-C5-C6-N7 63°; C5-C6-N7-H31 173°; C8-C9-C10-O11 57°; C9-C10-O11-H37 31°; hydrogen bond O11-H···N2 1.83 Å; hydrogen bond O17-H···N13 2.06 Å | 0.00
2: C1-N2-C3-C4 82°; C4-C5-C6-N7 174°; C5-C6-N7-H31 -56°; C8-C9-C10-O11 61°; C9-C10-O11-H37 40°; hydrogen bond O11-H···N2 1.81 Å; hydrogen bond O17-H···N13 2.06 Å | 0.15
3: C1-N2-C3-C4 65°; C4-C5-C6-N7 179°; C5-C6-N7-H31 178°; C8-C9-C10-O11 -65°; C9-C10-O11-H37 43°; hydrogen bond N2-H···N13 2.29 Å; hydrogen bond O17-H···N18 2.04 Å | 0.44
4: C1-N2-C3-C4 69°; C4-C5-C6-N7 64°; C5-C6-N7-H31 -71°; C8-C9-C10-O11 59°; C9-C10-O11-H37 -92°; hydrogen bond N2-H···O11 2.28 Å; hydrogen bond O11-H···N13 2.11 Å; hydrogen bond O17-H···N18 2.04 Å | 1.02
5: C1-N2-C3-C4 49°; C4-C5-C6-N7 65°; C5-C6-N7-H31 171°; C8-C9-C10-O11 51°; C9-C10-O11-H37 43°; hydrogen bond O11-H···N2 1.89 Å; hydrogen bond O17-H···N13 2.06 Å | 1.94

CN[C@H]1C[C@H](CN)C[C@H]1[C@@H](O)n1nc(CCO)nc1C:

1: C1-N2-C3-C4 87°; C4-C5-C6-N7 -63°; C5-C6-N7-H31 -162°; C8-C9-C10-O11 65°; C9-C10-O11-H37 39°; hydrogen bond O11-H···N2 1.82 Å; hydrogen bond O17-H···N18 2.03 Å | 0.00
2: C1-N2-C3-C4 57°; C4-C5-C6-N7 66°; C5-C6-N7-H31 -59°; C8-C9-C10-O11 62°; C9-C10-O11-H37 44°; hydrogen bond N2-H···N13 2.14 Å; hydrogen bond O11-H···N2 1.85 Å; hydrogen bond O17-H···N13 2.05 Å | 0.69
3: C1-N2-C3-C4 58°; C4-C5-C6-N7 65°; C5-C6-N7-H31 -175°; C8-C9-C10-O11 171°; C9-C10-O11-H37 -45°; hydrogen bond O11-H···N2 1.86 Å; hydrogen bond O17-H···N18 2.03 Å | 1.16
4: C1-N2-C3-C4 69°; C4-C5-C6-N7 -63°; C5-C6-N7-H31 -89°; C8-C9-C10-O11 166°; C9-C10-O11-H37 -69°; hydrogen bond O17-H···N13 1.93 Å | 2.08
5: C1-N2-C3-C4 84°; C4-C5-C6-N7 63°; C5-C6-N7-H31 175°; C8-C9-C10-O11 68°; C9-C10-O11-H37 38°; hydrogen bond O11-H···N2 1.81 Å | 3.34

CN[C@H]1C[C@H](CN)C[C@@H]1[C@H](O)n1nc(CCO)nc1C:

1: C1-N2-C3-C4 65°; C4-C5-C6-N7 180°; C5-C6-N7-H31 -174°; C8-C9-C10-O11 61°; C9-C10-O11-H37 -70°; hydrogen bond O17-H···N13 2.06 Å | 0.00
2: C1-N2-C3-C4 77°; C4-C5-C6-N7 63°; C5-C6-N7-H31 59°; C8-C9-C10-O11 176°; C9-C10-O11-H37 170°; hydrogen bond O17-H···N18 2.04 Å | 0.25
3: C1-N2-C3-C4 169°; C4-C5-C6-N7 180°; C5-C6-N7-H31 -175°; C8-C9-C10-O11 170°; C9-C10-O11-H37 171°; hydrogen bond O17-H···N18 2.04 Å | 0.48
4: C1-N2-C3-C4 -49°; C4-C5-C6-N7 -58°; C5-C6-N7-H31 -68°; C8-C9-C10-O11 47°; C9-C10-O11-H37 178°; hydrogen bond O17-H···N7 2.26 Å | 1.08
5: C1-N2-C3-C4 66°; C4-C5-C6-N7 177°; C5-C6-N7-H31 66°; C8-C9-C10-O11 -173°; C9-C10-O11-H37 22°; hydrogen bond O11-H···N2 1.89 Å | 1.54

CN[C@H]1C[C@H](CN)C[C@@H]1[C@@H](O)n1nc(CCO)nc1C:

1: C1-N2-C3-C4 -43°; C4-C5-C6-N7 -54°; C5-C6-N7-H31 -162°; C8-C9-C10-O11 -175°; C9-C10-O11-H37 35°; hydrogen bond O11-H···N2 1.88 Å; hydrogen bond O17-H···N7 2.18 Å | 0.00
2: C1-N2-C3-C4 71°; C4-C5-C6-N7 66°; C5-C6-N7-H31 -173°; C8-C9-C10-O11 -179°; C9-C10-O11-H37 36°; hydrogen bond O11-H···N2 1.91 Å; hydrogen bond O17-H···N13 2.00 Å | 0.10
3: C1-N2-C3-C4 73°; C4-C5-C6-N7 66°; C5-C6-N7-H31 -171°; C8-C9-C10-O11 -174°; C9-C10-O11-H37 28°; hydrogen bond O11-H···N2 1.86 Å; hydrogen bond O17-H···N13 2.05 Å | 0.34
4: C1-N2-C3-C4 -45°; C4-C5-C6-N7 -60°; C5-C6-N7-H31 76°; C8-C9-C10-O11 -179°; C9-C10-O11-H37 39°; hydrogen bond O11-H···N2 1.91 Å; hydrogen bond O17-H···N13 1.99 Å | 1.71
5: C1-N2-C3-C4 -45°; C4-C5-C6-N7 -177°; C5-C6-N7-H31 172°; C8-C9-C10-O11 -174°; C9-C10-O11-H37 30°; hydrogen bond O11-H···N2 1.87 Å; hydrogen bond O17-H···N13 2.00 Å | 1.72

CN[C@H]1C[C@H](CN2CCCCC2)CC[C@H]1NC(=O)c1ccccc1:

1: C1-N2-C3-C4 138°; C4-C5-C6-N7 53°; C5-C6-N7-C8 -172°; C14-C15-N16-C17 -161°; C15-N16-C17-O18 5°; N2 on C3 axial; C6 on C5 equatorial; N16 on C15 equatorial; C6 on N7 equatorial | 0.00
2: C1-N2-C3-C4 140°; C4-C5-C6-N7 63°; C5-C6-N7-C8 49°; C14-C15-N16-C17 -161°; C15-N16-C17-O18 -2°; N2 on C3 axial; C6 on C5 equatorial; N16 on C15 equatorial; C6 on N7 equatorial | 3.30
3: C1-N2-C3-C4 132°; C4-C5-C6-N7 125°; C5-C6-N7-C8 -169°; C14-C15-N16-C17 -79°; C15-N16-C17-O18 -5°; N2 on C3 axial; C6 on C5 equatorial; N16 on C15 equatorial; C6 on N7 equatorial | 3.34
4: C1-N2-C3-C4 68°; C4-C5-C6-N7 -64°; C5-C6-N7-C8 -113°; C14-C15-N16-C17 -74°; C15-N16-C17-O18 7°; N2 on C3 equatorial; C6 on C5 axial; N16 on C15 axial; C6 on N7 axial | 3.48
5: C1-N2-C3-C4 64°; C4-C5-C6-N7 50°; C5-C6-N7-C8 68°; C14-C15-N16-C17 -158°; C15-N16-C17-O18 2° | 3.59